Enthalpies of isomers of C10H17NSSi (calculated, isolated molecules, 298.15 K, from a machine-learned potential, ±0.2 kcal/mol)

isomer: ΔH relative to the lowest isomer listed (kcal/mol)
C=C[C@H](CC#N)S/C=C/[Si](C)(C)C: 0.0
C=C[C@H](CC#N)S/C=C\[Si](C)(C)C: 0.8